# Vibrations of NC(=O)[C@]12CCSC[C@H]1CNCN2, C8H15N3OS, calculated (isolated molecules, harmonic)

Harmonic vibrations (cm^-1): 74, 104, 150, 172, 196, 220, 262, 306, 309, 331, 350, 386, 422, 440, 467, 503, 552, 600, 618, 651, 699, 710, 761, 788, 795, 823, 871, 899, 937, 942, 965, 989, 1022, 1043, 1070, 1100, 1116, 1132, 1143, 1159, 1178, 1195, 1231, 1242, 1263, 1286, 1321, 1327, 1340, 1364, 1366, 1376, 1397, 1426, 1468, 1470, 1475, 1479, 1501, 1511, 1519, 1590, 1761, 2968, 2978, 3033, 3038, 3054, 3079, 3089, 3095, 3097, 3106, 3109, 3527, 3531, 3590, 3738
Zero-point energy: 151.8 kcal/mol
Entropy at 298.15 K (vibrations below 60 cm^-1 counted as 60): 441.8 J/(mol K)
Rotational constants (GHz): 1.013, 0.650, 0.533